## Heats of reaction, calculated (isolated molecules, 298.15 K, from a machine-learned potential, ±3 kJ/mol)

reaction: type | heat of reaction (kJ/mol)
COCC1CCC(=O)N1 + methane, C ⇌ CC1CCC(=O)N1 + dimethyl ether, COC: exchange of groups with methane | 25
COCC1CCC(=O)N1 + chlorine, ClCl ⇌ COCC1(Cl)CCC(=O)N1 + hydrogen chloride, Cl: chlorination of a saturated carbon | -137
COCC1CCC(=O)N1 + chlorine, ClCl ⇌ COC(Cl)C1CCC(=O)N1 + hydrogen chloride, Cl: chlorination of a saturated carbon | -143
CP(C)C1CCC(=O)N1 + chlorine, ClCl ⇌ CP(C)C1NC(=O)CC1Cl + hydrogen chloride, Cl: chlorination of a saturated carbon | -122
CP(C)C1CCC(=O)N1 + chlorine, ClCl ⇌ CP(CCl)C1CCC(=O)N1 + hydrogen chloride, Cl: chlorination of a saturated carbon | -110
CS(=O)C1CCC(=O)N1 + chlorine, ClCl ⇌ CS(=O)C1CC(Cl)C(=O)N1 + hydrogen chloride, Cl: chlorination of a saturated carbon | -108
CS(=O)C1CCC(=O)N1 + chlorine, ClCl ⇌ CS(=O)C1NC(=O)CC1Cl + hydrogen chloride, Cl: chlorination of a saturated carbon | -117
N#CCC1CCC(=O)N1 + water, O ⇌ NC(=O)CC1CCC(=O)N1: addition of water to the C≡N bond | -82
N#CCC1CCC(=O)N1 + methane, C ⇌ hydrogen cyanide, C#N + CCC1CCC(=O)N1: exchange of groups with methane | 35
N#CCC1CCC(=O)N1 + chlorine, ClCl ⇌ N#CCC1(Cl)CCC(=O)N1 + hydrogen chloride, Cl: chlorination of a saturated carbon | -136
N#CCC1CCC(=O)N1 + methane, C ⇌ acetonitrile, CC#N + CC1CCC(=O)N1: exchange of groups with methane | 2
N#CCC1CCC(=O)N1 + chlorine, ClCl ⇌ N#CC(Cl)C1CCC(=O)N1 + hydrogen chloride, Cl: chlorination of a saturated carbon | -101
NC(=O)C1CCC(=O)N1 + water, O ⇌ ammonia, N + O=C1CCC(C(=O)O)N1: hydrolysis of the C(=O)-N bond | 11
NC(=O)C1CCC(=O)N1 + chlorine, ClCl ⇌ NC(=O)C1CC(Cl)C(=O)N1 + hydrogen chloride, Cl: chlorination of a saturated carbon | -110
NC(=O)C1CCC(=O)N1 + methane, C ⇌ CC1CCC(=O)N1 + formamide, NC=O: exchange of groups with methane | 30
NC(=O)C1CCC(=O)N1 + chlorine, ClCl ⇌ NC(=O)C1NC(=O)CC1Cl + hydrogen chloride, Cl: chlorination of a saturated carbon | -122
NCC1CCC(=O)N1 + chlorine, ClCl ⇌ NCC1(Cl)CCC(=O)N1 + hydrogen chloride, Cl: chlorination of a saturated carbon | -149
NCC1CCC(=O)N1 + chlorine, ClCl ⇌ NC(Cl)C1CCC(=O)N1 + hydrogen chloride, Cl: chlorination of a saturated carbon | -150
NCC1CCC(=O)N1 + methane, C ⇌ CC1CCC(=O)N1 + methylamine, CN: exchange of groups with methane | 23
O=C1CCC(C(=O)O)N1 + chlorine, ClCl ⇌ O=C1CC(Cl)C(C(=O)O)N1 + hydrogen chloride, Cl: chlorination of a saturated carbon | -117
O=C1CCC(C(=O)O)N1 + chlorine, ClCl ⇌ O=C1CCC(Cl)(C(=O)O)N1 + hydrogen chloride, Cl: chlorination of a saturated carbon | -128
O=C1CCC(C(=O)O)N1 + methane, C ⇌ CC1CCC(=O)N1 + formic acid, O=CO: exchange of groups with methane | 26
O=C1CCC(C(=O)O)N1 + methanol, CO ⇌ COC(=O)C1CCC(=O)N1 + water, O: esterification with methanol | -22
O=C1CCC(C(=O)O)N1 + methylamine, CN ⇌ CNC(=O)C1CCC(=O)N1 + water, O: condensation of the acid with methylamine | -36
O=C1CCC(C(=O)O)N1 ⇌ O=C1CCCN1 + carbon dioxide, O=C=O: loss of carbon dioxide | -28
O=C1CCC(CCO)N1 ⇌ O=CCC1CCC(=O)N1 + hydrogen, [H][H]: loss of hydrogen from the alcohol | 73
O=C1CCC(CCO)N1 ⇌ C=CC1CCC(=O)N1 + water, O: loss of water | 42
O=C1CCC(CCO)N1 + chlorine, ClCl ⇌ O=C1CCC(C(Cl)CO)N1 + hydrogen chloride, Cl: chlorination of a saturated carbon | -128
O=C1CCC(CCO)N1 + methane, C ⇌ CC1CCC(=O)N1 + ethanol, CCO: exchange of groups with methane | 16
O=C1CCC(CCO)N1 + methane, C ⇌ CCC1CCC(=O)N1 + methanol, CO: exchange of groups with methane | 29
O=C1CCC(CCO)N1 + chlorine, ClCl ⇌ O=C1CC(Cl)C(CCO)N1 + hydrogen chloride, Cl: chlorination of a saturated carbon | -124
O=C1CCC(CCl)N1 + chlorine, ClCl ⇌ O=C1CCC(Cl)(CCl)N1 + hydrogen chloride, Cl: chlorination of a saturated carbon | -136
O=C1CCC(CCl)N1 + methane, C ⇌ CC1CCC(=O)N1 + chloromethane, CCl: exchange of groups with methane | 17
O=C1CCC(CCl)N1 + water, O ⇌ O=C1CCC(CO)N1 + hydrogen chloride, Cl: exchange of chlorine for hydroxyl | 24
O=C1CCC(CCl)N1 ⇌ C=C1CCC(=O)N1 + hydrogen chloride, Cl: loss of hydrogen chloride | 39
O=C1CCC(CCl)N1 + chlorine, ClCl ⇌ O=C1CC(Cl)C(CCl)N1 + hydrogen chloride, Cl: chlorination of a saturated carbon | -120
O=C1CCC(F)N1 + chlorine, ClCl ⇌ O=C1CC(Cl)C(F)N1 + hydrogen chloride, Cl: chlorination of a saturated carbon | -116
O=C1CCC(F)N1 + chlorine, ClCl ⇌ O=C1CCC(F)(Cl)N1 + hydrogen chloride, Cl: chlorination of a saturated carbon | -123
O=C1CCC(O)N1 ⇌ O=C1CC=CN1 + water, O: loss of water | 54
O=C1CCC(O)N1 + chlorine, ClCl ⇌ O=C1CC(Cl)C(O)N1 + hydrogen chloride, Cl: chlorination of a saturated carbon | -122
O=C1CCC(O)N1 + chlorine, ClCl ⇌ O=C1NC(O)CC1Cl + hydrogen chloride, Cl: chlorination of a saturated carbon | -117
O=C1CCC(O)N1 ⇌ O=C1CCC(=O)N1 + hydrogen, [H][H]: loss of hydrogen from the alcohol | 14
O=C1CCC([N+](=O)[O-])N1 + chlorine, ClCl ⇌ O=C1CCC(Cl)([N+](=O)[O-])N1 + hydrogen chloride, Cl: chlorination of a saturated carbon | -107
O=C1CCC([N+](=O)[O-])N1 + chlorine, ClCl ⇌ O=C1NC([N+](=O)[O-])CC1Cl + hydrogen chloride, Cl: chlorination of a saturated carbon | -104
O=C1CCC([N+](=O)[O-])N1 + 3 hydrogen, [H][H] ⇌ NC1CCC(=O)N1 + 2 water, O: reduction of the nitro group with hydrogen | -443